# Computed tautomeric equilibria (gas phase, 298.15 K, ±0.6 kcal/mol)

{"tautomer_a": "COC(=O)c1cccc2cc(C(=O)O)[nH]c12", "tautomer_b": "COC(=O)c1cccc2c1=NC(=C(O)O)C=2", "delta_h_a_to_b_kcal_per_mol": 37.8, "delta_g_a_to_b_kcal_per_mol": 38.0, "b_at_equilibrium": "<1"}
{"tautomer_a": "COC(=O)c1cccc2cc(C(=O)O)[nH]c12", "tautomer_b": "COC(=O)c1cccc2c1=NC(C(=O)O)C=2", "delta_h_a_to_b_kcal_per_mol": 39.6, "delta_g_a_to_b_kcal_per_mol": 39.2, "b_at_equilibrium": "<1"}
{"tautomer_a": "COC(=O)c1cccc2cc(C(=O)O)[nH]c12", "tautomer_b": "COC(=O)C1C=CC=C2C=C(C(=O)O)N=C21", "delta_h_a_to_b_kcal_per_mol": 44.8, "delta_g_a_to_b_kcal_per_mol": 44.1, "b_at_equilibrium": "<1"}
{"tautomer_a": "CC(CCc1ccccc1)CC(N)=O", "tautomer_b": "CC(CCc1ccccc1)CC(=N)O", "delta_h_a_to_b_kcal_per_mol": 12.1, "delta_g_a_to_b_kcal_per_mol": 11.0, "b_at_equilibrium": "<1"}
{"tautomer_a": "CC(CCc1ccccc1)CC(N)=O", "tautomer_b": "CC(C=C(N)O)CCc1ccccc1", "delta_h_a_to_b_kcal_per_mol": 23.0, "delta_g_a_to_b_kcal_per_mol": 22.4, "b_at_equilibrium": "<1"}
{"tautomer_a": "COc1ccc(NC(=O)NCC(C)=O)cc1", "tautomer_b": "COc1ccc(N=C(O)NCC(C)=O)cc1", "delta_h_a_to_b_kcal_per_mol": 12.8, "delta_g_a_to_b_kcal_per_mol": 13.3, "b_at_equilibrium": "<1"}
{"tautomer_a": "COc1ccc(NC(=O)NCC(C)=O)cc1", "tautomer_b": "COc1ccc(NC(=O)NC=C(C)O)cc1", "delta_h_a_to_b_kcal_per_mol": 6.6, "delta_g_a_to_b_kcal_per_mol": 8.1, "b_at_equilibrium": "<1"}
{"tautomer_a": "COc1ccc(NC(=O)NCC(C)=O)cc1", "tautomer_b": "C=C(O)CNC(=O)Nc1ccc(OC)cc1", "delta_h_a_to_b_kcal_per_mol": 10.6, "delta_g_a_to_b_kcal_per_mol": 12.2, "b_at_equilibrium": "<1"}
{"tautomer_a": "COc1ccc(NC(=O)NCC(C)=O)cc1", "tautomer_b": "C=C(O)CNC(O)=Nc1ccc(OC)cc1", "delta_h_a_to_b_kcal_per_mol": 22.0, "delta_g_a_to_b_kcal_per_mol": 23.8, "b_at_equilibrium": "<1"}
{"tautomer_a": "CC(=O)OCC(C)OC(C)=O", "tautomer_b": "C=C(O)OCC(C)OC(=C)O", "delta_h_a_to_b_kcal_per_mol": 54.8, "delta_g_a_to_b_kcal_per_mol": 55.5, "b_at_equilibrium": "<1"}
{"tautomer_a": "CC(=O)OCC(C)OC(C)=O", "tautomer_b": "C=C(O)OCC(C)OC(C)=O", "delta_h_a_to_b_kcal_per_mol": 26.8, "delta_g_a_to_b_kcal_per_mol": 27.8, "b_at_equilibrium": "<1"}
{"tautomer_a": "CC(=O)OCC(C)OC(C)=O", "tautomer_b": "C=C(O)OC(C)COC(C)=O", "delta_h_a_to_b_kcal_per_mol": 28.5, "delta_g_a_to_b_kcal_per_mol": 28.3, "b_at_equilibrium": "<1"}
{"tautomer_a": "COC(=O)CS(=O)(=O)NCN(C)C", "tautomer_b": "COC(O)=CS(=O)(=O)NCN(C)C", "delta_h_a_to_b_kcal_per_mol": 17.3, "delta_g_a_to_b_kcal_per_mol": 17.8, "b_at_equilibrium": "<1"}
{"tautomer_a": "CC(=O)Nc1cc(C(C)(C)C)n[nH]1", "tautomer_b": "CC(=O)N=C1CC(C(C)(C)C)=NN1", "delta_h_a_to_b_kcal_per_mol": 13.1, "delta_g_a_to_b_kcal_per_mol": 13.3, "b_at_equilibrium": "<1"}
{"tautomer_a": "CC(=O)Nc1cc(C(C)(C)C)n[nH]1", "tautomer_b": "CC(O)=NC1=NN=C(C(C)(C)C)C1", "delta_h_a_to_b_kcal_per_mol": 18.7, "delta_g_a_to_b_kcal_per_mol": 19.3, "b_at_equilibrium": "<1"}
{"tautomer_a": "CC(=O)Nc1cc(C(C)(C)C)n[nH]1", "tautomer_b": "C=C(O)NC1=NN=C(C(C)(C)C)C1", "delta_h_a_to_b_kcal_per_mol": 35.0, "delta_g_a_to_b_kcal_per_mol": 35.4, "b_at_equilibrium": "<1"}
{"tautomer_a": "CC(=O)Nc1cc(C(C)(C)C)n[nH]1", "tautomer_b": "CC(=O)N=c1cc(C(C)(C)C)[nH][nH]1", "delta_h_a_to_b_kcal_per_mol": 16.4, "delta_g_a_to_b_kcal_per_mol": 16.6, "b_at_equilibrium": "<1"}